Conformers of C=C[C@@H](O)c1nncs1 (computed, isolated molecules, atoms numbered as in the SMILES, hydrogens last, ±0.004 eV)

{"conformer": "1", "shape": "C1-C2-C3-O4 125°; C2-C3-O4-H14 138°; C2-C3-C5-N6 -135°; hydrogen bond O4-H···N6 2.09 Å", "energy_above_the_lowest_ev": 0.000}
{"conformer": "2", "shape": "C1-C2-C3-O4 -5°; C2-C3-O4-H14 131°; C2-C3-C5-N6 -129°; hydrogen bond O4-H···N6 2.05 Å", "energy_above_the_lowest_ev": 0.025}
{"conformer": "3", "shape": "C1-C2-C3-O4 123°; C2-C3-O4-H14 -49°; C2-C3-C5-N6 86°", "energy_above_the_lowest_ev": 0.042}
{"conformer": "4", "shape": "C1-C2-C3-O4 -7°; C2-C3-O4-H14 -54°; C2-C3-C5-N6 78°", "energy_above_the_lowest_ev": 0.043}
{"conformer": "5", "shape": "C1-C2-C3-O4 -138°; C2-C3-O4-H14 -169°; C2-C3-C5-N6 103°", "energy_above_the_lowest_ev": 0.060}